Computed conformers (isolated molecules, atoms numbered as in the SMILES, hydrogens last, from a machine-learned potential, ±0.4 kJ/mol)

**C=C/C=C/C=C/C=C\N**

| conformer | shape | relative energy (kJ/mol) |
| --- | --- | --- |
| 1 | C1-C2-C3-C4 179°; C3-C4-C5-C6 180°; C5-C6-C7-C8 179°; C7-C8-N9-H19 -156° | 0.00 |
| 2 | C1-C2-C3-C4 180°; C3-C4-C5-C6 178°; C5-C6-C7-C8 -27°; C7-C8-N9-H19 -155° | 5.24 |
| 3 | C1-C2-C3-C4 -26°; C3-C4-C5-C6 179°; C5-C6-C7-C8 179°; C7-C8-N9-H19 -22° | 13.15 |
| 4 | C1-C2-C3-C4 179°; C3-C4-C5-C6 -23°; C5-C6-C7-C8 178°; C7-C8-N9-H19 -156° | 13.38 |

**C=C/C=C/C=C\C=C/N**

| conformer | shape | relative energy (kJ/mol) |
| --- | --- | --- |
| 1 | C1-C2-C3-C4 -180°; C3-C4-C5-C6 180°; C5-C6-C7-C8 176°; C7-C8-N9-H19 -157° | 0.00 |
| 2 | C1-C2-C3-C4 180°; C3-C4-C5-C6 178°; C5-C6-C7-C8 -48°; C7-C8-N9-H19 -150° | 3.91 |
| 3 | C1-C2-C3-C4 179°; C3-C4-C5-C6 173°; C5-C6-C7-C8 -50°; C7-C8-N9-H19 20° | 6.85 |
| 4 | C1-C2-C3-C4 -28°; C3-C4-C5-C6 179°; C5-C6-C7-C8 176°; C7-C8-N9-H19 -23° | 13.10 |
| 5 | C1-C2-C3-C4 -179°; C3-C4-C5-C6 32°; C5-C6-C7-C8 -170°; C7-C8-N9-H19 25° | 13.23 |

**c1ccc(CC[C@H]2CC[C@@H]3CCOC[C@H]3C2)nc1**

| conformer | shape | relative energy (kJ/mol) |
| --- | --- | --- |
| 1 | C3-C4-C5-C6 -115°; C4-C5-C6-C7 60°; C5-C6-C7-C8 63°; C6 on C7 equatorial; C11 on C10 equatorial; C14 on C15 equatorial; C9 on C10 equatorial; C16 on C15 equatorial | 0.00 |
| 2 | C3-C4-C5-C6 -106°; C4-C5-C6-C7 -174°; C5-C6-C7-C8 174°; C6 on C7 equatorial; C11 on C10 equatorial; C14 on C15 equatorial; C9 on C10 equatorial; C16 on C15 equatorial | 1.97 |
| 3 | C3-C4-C5-C6 -96°; C4-C5-C6-C7 177°; C5-C6-C7-C8 66°; C6 on C7 equatorial; C11 on C10 equatorial; C14 on C15 equatorial; C9 on C10 equatorial; C16 on C15 equatorial | 2.49 |
| 4 | C3-C4-C5-C6 -129°; C4-C5-C6-C7 73°; C5-C6-C7-C8 166°; C6 on C7 equatorial; C11 on C10 equatorial; C14 on C15 equatorial; C9 on C10 equatorial; C16 on C15 equatorial | 4.28 |
| 5 | C3-C4-C5-C6 128°; C4-C5-C6-C7 -69°; C5-C6-C7-C8 -57°; C6 on C7 equatorial; C11 on C10 equatorial; C14 on C15 equatorial; C9 on C10 equatorial; C16 on C15 equatorial | 6.52 |

**CC(=O)[C@H]1C[C@H](N)CC[C@H]1C**

| conformer | shape | relative energy (kJ/mol) |
| --- | --- | --- |
| 1 | C1-C2-C4-C5 90°; C5-C6-N7-H19 65°; C2 on C4 axial; N7 on C6 equatorial; C11 on C10 equatorial | 0.00 |
| 2 | C1-C2-C4-C5 43°; C5-C6-N7-H19 -176°; C2 on C4 equatorial; N7 on C6 axial; C11 on C10 axial | 4.36 |
| 3 | C1-C2-C4-C5 166°; C5-C6-N7-H19 174°; C2 on C4 equatorial; N7 on C6 axial; C11 on C10 axial | 5.97 |
| 4 | C1-C2-C4-C5 -15°; C5-C6-N7-H19 63°; C2 on C4 equatorial; N7 on C6 axial; C11 on C10 axial | 7.25 |
| 5 | C1-C2-C4-C5 -15°; C5-C6-N7-H19 175°; C2 on C4 equatorial; N7 on C6 axial; C11 on C10 axial | 10.38 |